Computed bond strengths (isolated molecules, 298.15 K, ±0.03 eV)

CSCC(=O)c1cccc(-c2ccccc2)c1

bond,radicals formed,bond dissociation enthalpy (eV)
C-S,C[S] + [CH2]C(=O)c1cccc(-c2ccccc2)c1,2.940
C-S,[CH3] + O=C(C[S])c1cccc(-c2ccccc2)c1,3.266
C-C,[CH2]SC + O=[C]c1cccc(-c2ccccc2)c1,3.333
C-H,CS[CH]C(=O)c1cccc(-c2ccccc2)c1 + [H],3.657
C-H,[CH2]SCC(=O)c1cccc(-c2ccccc2)c1 + [H],4.109
C-C,CSC[C]=O + [c]1cccc(-c2ccccc2)c1,4.282
C-H,CSCC(=O)c1[c]c(-c2ccccc2)ccc1 + [H],4.820
C-H,CSCC(=O)c1[c]ccc(-c2ccccc2)c1 + [H],4.860
C-H,CSCC(=O)c1cccc(-c2[c]cccc2)c1 + [H],4.879
C-H,CSCC(=O)c1cccc(-c2c[c]ccc2)c1 + [H],4.885
C-H,CSCC(=O)c1c[c]cc(-c2ccccc2)c1 + [H],4.885
C-H,CSCC(=O)c1cc[c]c(-c2ccccc2)c1 + [H],4.886
C-H,CSCC(=O)c1cccc(-c2cc[c]cc2)c1 + [H],4.900
C-C,CSCC(=O)c1c[c]ccc1 + [c]1ccccc1,5.133

CSCC(=O)c1cccc(C(C)C)c1

bond,radicals formed,bond dissociation enthalpy (eV)
C-S,C[S] + [CH2]C(=O)c1cccc(C(C)C)c1,2.930
C-S,[CH3] + CC(C)c1cccc(C(=O)C[S])c1,3.261
C-C,[CH2]SC + CC(C)c1cccc([C]=O)c1,3.317
C-C,C[CH]c1cccc(C(=O)CSC)c1 + [CH3],3.329
C-H,CS[CH]C(=O)c1cccc(C(C)C)c1 + [H],3.653
C-H,CSCC(=O)c1cccc([C](C)C)c1 + [H],3.763
C-H,[CH2]SCC(=O)c1cccc(C(C)C)c1 + [H],4.098
C-C,CSC[C]=O + CC(C)c1c[c]ccc1,4.273
C-C,CSCC(=O)c1c[c]ccc1 + C[CH]C,4.386
C-H,[CH2]C(C)c1cccc(C(=O)CSC)c1 + [H],4.404
C-H,CSCC(=O)c1[c]c(C(C)C)ccc1 + [H],4.797
C-H,CSCC(=O)c1[c]ccc(C(C)C)c1 + [H],4.848
C-H,CSCC(=O)c1cc[c]c(C(C)C)c1 + [H],4.865
C-H,CSCC(=O)c1c[c]cc(C(C)C)c1 + [H],4.878

CSCC(=O)c1cccc(C(N)=O)c1

bond,radicals formed,bond dissociation enthalpy (eV)
C-S,C[S] + [CH2]C(=O)c1cccc(C(N)=O)c1,2.927
C-S,[CH3] + NC(=O)c1cccc(C(=O)C[S])c1,3.270
C-C,[CH2]SC + NC(=O)c1cccc([C]=O)c1,3.344
C-H,CS[CH]C(=O)c1cccc(C(N)=O)c1 + [H],3.652
C-H,[CH2]SCC(=O)c1cccc(C(N)=O)c1 + [H],4.101
C-N,CSCC(=O)c1cccc([C]=O)c1 + [NH2],4.284
C-C,CSC[C]=O + NC(=O)c1c[c]ccc1,4.288
C-C,CSCC(=O)c1c[c]ccc1 + N[C]=O,4.372
C-H,CSCC(=O)c1[c]c(C(N)=O)ccc1 + [H],4.709
N-H,CSCC(=O)c1cccc(C([NH])=O)c1 + [H],4.804
C-H,CSCC(=O)c1cc[c]c(C(N)=O)c1 + [H],4.829
C-H,CSCC(=O)c1[c]ccc(C(N)=O)c1 + [H],4.850
C-H,CSCC(=O)c1c[c]cc(C(N)=O)c1 + [H],4.899